Proton affinities of CC(C)(C)C1COCO1, computed (gas phase, 298.15 K, ±2 kJ/mol):

| ion formed | atom | proton affinity (kJ/mol) |
| --- | --- | --- |
| CC(C)(C)C1COC[OH+]1 | O | 814.0 |
| CC(C)(C)C1C[OH+]CO1 | O | 808.4 |